**Enthalpies of homolysis of [SiH3]c1cc([SiH3])on1, computed (isolated molecules, 298.15 K, some bonds left out, from a machine-learned potential, ±1.8 kJ/mol)**

| bond | radicals formed | enthalpy of homolysis (kJ/mol) |
| --- | --- | --- |
| C-Si | [SiH3] + [SiH3]c1c[c]no1 | 433 |
| C-Si | [SiH3]c1c[c]on1 + [SiH3] | 440 |
| Si-H | [SiH2]c1cc([SiH3])on1 + [H] | 381 |
| Si-H | [SiH2]c1cc([SiH3])no1 + [H] | 380 |